## Calculated reaction enthalpies from bond strengths (isolated molecules, 298.15 K, bond dissociation enthalpies in kcal/mol, from a machine-learned potential, ±0.5 kcal/mol)

CC(=O)NCCCCO + bromine (BrBr) → CC(=O)NC(Br)CCCO + hydrogen bromide (Br); broken C-H in CC(=O)NCCCCO 93.9, Br-Br in bromine (BrBr) 46.0; formed C-Br in CC(=O)NC(Br)CCCO 63.5, H-Br in hydrogen bromide (Br) 87.2; ΔH 139.9 - 150.7 = -10.8 kcal/mol

CC(=O)OCCC(C)O + methane (C) → CCC(O)CCOC(C)=O + hydrogen ([H][H]); broken C-H in CC(=O)OCCC(C)O 102.8, C-H in methane (C) 104.7; formed C-C in CCC(O)CCOC(C)=O 88.1, H-H in hydrogen ([H][H]) 104.1; ΔH 207.5 - 192.2 = 15.3 kcal/mol

OCC(Cl)Br + chlorine (ClCl) → ClC(Cl)Br + OCCl; broken C-C in OCC(Cl)Br 86.2, Cl-Cl in chlorine (ClCl) 57.8; formed C-Cl in ClC(Cl)Br 74.5, C-Cl in OCCl 83.2; ΔH 144.0 - 157.7 = -13.7 kcal/mol